Calculated conformers (gas phase, atoms numbered as in the SMILES, hydrogens last, ±0.004 eV)

C1C[C@H]2C[C@H]3CC[C@H]3C[C@H]2CN1:

| conformer | shape | ΔE (eV) |
| --- | --- | --- |
| 1 | differs in other angles | 0.000 |
| 2 | differs in other angles | 0.121 |
| 3 | differs in other angles | 0.132 |
| 4 | differs in other angles | 0.133 |
| 5 | differs in other angles | 0.139 |

C1C[C@H]2C[C@H]3CC[C@@H]3C[C@@H]2CN1:

| conformer | shape | ΔE (eV) |
| --- | --- | --- |
| 1 | C4 on C3 equatorial; C9 on C10 equatorial; C2 on C3 equatorial; C6 on C5 equatorial; C7 on C8 equatorial; C11 on C10 equatorial | 0.000 |
| 2 | differs in other angles | 0.285 |
| 3 | differs in other angles | 0.287 |

FC(F)(F)[C@H]1CCS[C@H]2OCC[C@]21CCCc1cncnc1:

| conformer | shape | ΔE (eV) |
| --- | --- | --- |
| 1 | F1-C2-C5-C6 47°; C12-C13-C14-C15 -178°; C13-C14-C15-C16 174°; C14-C15-C16-C17 177°; C15-C16-C17-C18 -85° | 0.000 |
| 2 | F1-C2-C5-C6 -81°; C12-C13-C14-C15 -57°; C13-C14-C15-C16 -176°; C14-C15-C16-C17 -66°; C15-C16-C17-C18 100° | 0.076 |
| 3 | F1-C2-C5-C6 165°; C12-C13-C14-C15 39°; C13-C14-C15-C16 165°; C14-C15-C16-C17 177°; C15-C16-C17-C18 -87° | 0.114 |
| 4 | F1-C2-C5-C6 165°; C12-C13-C14-C15 39°; C13-C14-C15-C16 165°; C14-C15-C16-C17 59°; C15-C16-C17-C18 -102° | 0.118 |
| 5 | F1-C2-C5-C6 170°; C12-C13-C14-C15 64°; C13-C14-C15-C16 -172°; C14-C15-C16-C17 -178°; C15-C16-C17-C18 -87°; C2 on C5 axial; O10 on C9 axial; C12 on C13 equatorial; C14 on C13 axial | 0.139 |

FC(F)(F)[C@H]1CCS[C@@H]2OCC[C@]21CCCc1cncnc1:

| conformer | shape | ΔE (eV) |
| --- | --- | --- |
| 1 | F1-C2-C5-C6 164°; C12-C13-C14-C15 74°; C13-C14-C15-C16 -152°; C14-C15-C16-C17 67°; C15-C16-C17-C18 -103°; C2 on C5 axial; O10 on C9 equatorial; C12 on C13 equatorial; C14 on C13 axial | 0.000 |
| 2 | F1-C2-C5-C6 47°; C12-C13-C14-C15 54°; C13-C14-C15-C16 171°; C14-C15-C16-C17 177°; C15-C16-C17-C18 -98°; C2 on C5 axial; O10 on C9 equatorial; C12 on C13 equatorial; C14 on C13 axial | 0.034 |
| 3 | F1-C2-C5-C6 164°; C12-C13-C14-C15 72°; C13-C14-C15-C16 -173°; C14-C15-C16-C17 -179°; C15-C16-C17-C18 -90°; C2 on C5 axial; O10 on C9 equatorial; C12 on C13 equatorial; C14 on C13 axial | 0.035 |

FC(F)(F)[C@H]1CCS[C@@H]2OCC[C@@]21CCCc1cncnc1:

| conformer | shape | ΔE (eV) |
| --- | --- | --- |
| 1 | F1-C2-C5-C6 -171°; C12-C13-C14-C15 48°; C13-C14-C15-C16 151°; C14-C15-C16-C17 -67°; C15-C16-C17-C18 -70°; C2 on C5 equatorial; O10 on C9 axial; C12 on C13 equatorial; C14 on C13 axial | 0.000 |
| 2 | F1-C2-C5-C6 68°; C12-C13-C14-C15 59°; C13-C14-C15-C16 -176°; C14-C15-C16-C17 64°; C15-C16-C17-C18 -103° | 0.070 |
| 3 | F1-C2-C5-C6 68°; C12-C13-C14-C15 59°; C13-C14-C15-C16 -178°; C14-C15-C16-C17 179°; C15-C16-C17-C18 85° | 0.083 |
| 4 | F1-C2-C5-C6 -55°; C12-C13-C14-C15 169°; C13-C14-C15-C16 -176°; C14-C15-C16-C17 -62°; C15-C16-C17-C18 -70° | 0.115 |
| 5 | F1-C2-C5-C6 -59°; C12-C13-C14-C15 -41°; C13-C14-C15-C16 -171°; C14-C15-C16-C17 -176°; C15-C16-C17-C18 -79° | 0.129 |

O/N=C/c1cnc2c(Cc3cccc4ccccc34)cccc2c1:

| conformer | shape | ΔE (eV) |
| --- | --- | --- |
| 1 | H25-O1-N2-C3 -180°; N2-C3-C4-C5 0°; C7-C8-C9-C10 132°; C8-C9-C10-C11 107° | 0.000 |
| 2 | H25-O1-N2-C3 -180°; N2-C3-C4-C5 1°; C7-C8-C9-C10 -167°; C8-C9-C10-C11 -106° | 0.002 |
| 3 | H25-O1-N2-C3 180°; N2-C3-C4-C5 0°; C7-C8-C9-C10 -173°; C8-C9-C10-C11 -105° | 0.003 |
| 4 | H25-O1-N2-C3 180°; N2-C3-C4-C5 179°; C7-C8-C9-C10 164°; C8-C9-C10-C11 106° | 0.018 |
| 5 | H25-O1-N2-C3 180°; N2-C3-C4-C5 180°; C7-C8-C9-C10 -147°; C8-C9-C10-C11 -108° | 0.020 |